Conformers of O/N=C/CS (calculated, isolated molecules, atoms numbered as in the SMILES, hydrogens last, ±0.1 kcal/mol)

conformer	shape	ΔE (kcal/mol)
1	H6-O1-N2-C3 180°; N2-C3-C4-S5 -116°; C3-C4-S5-H10 61°	0.00
2	H6-O1-N2-C3 -179°; N2-C3-C4-S5 -116°; C3-C4-S5-H10 -71°	1.09
3	H6-O1-N2-C3 180°; N2-C3-C4-S5 115°; C3-C4-S5-H10 156°	1.64

10
O/N=C/CS conformer 1, 0.00 kcal/mol
O 0.557 -2.101 -1.128
N 0.568 -0.713 -0.944
C -0.369 -0.357 -0.160
C -0.501 1.084 0.179
S -0.213 1.382 1.949
H 1.295 -2.238 -1.726
H -1.040 -1.086 0.287
H -1.519 1.429 0.004
H 0.180 1.677 -0.425
H 1.043 0.922 1.964

10
O/N=C/CS conformer 2, 1.09 kcal/mol
O -0.879 -2.066 -1.158
N 0.169 -1.232 -0.750
C -0.284 -0.139 -0.284
C 0.676 0.883 0.214
S 0.506 1.185 2.000
H -0.415 -2.844 -1.475
H -1.354 0.047 -0.236
H 1.693 0.527 0.068
H 0.560 1.826 -0.316
H -0.673 1.814 1.938

10
O/N=C/CS conformer 3, 1.64 kcal/mol
O 1.434 2.114 -0.595
N 0.733 0.940 -0.890
C 0.092 0.532 0.131
C -0.719 -0.710 0.015
S 0.009 -1.979 1.107
H 1.870 2.312 -1.427
H 0.144 1.065 1.077
H -0.724 -1.049 -1.017
H -1.736 -0.519 0.347
H -1.103 -2.706 1.252